# Deprotonation enthalpies, computed (isolated molecules, 298.15 K, machine-learned potential, ±0.5 kcal/mol)

## CCC(O)CSC

ion formed: atom; deprotonation enthalpy (kcal/mol)
CCC([O-])CSC: O; 369.4

## NC1CCCCOC1

[NH-]C1CCCCOC1: N; 390.4

## CC(=O)NC=C=Cc1ccc(C)cc1

CC(=O)[N-]C=C=Cc1ccc(C)cc1: N; 347.4
[CH2-]C(=O)NC=C=Cc1ccc(C)cc1: C; 365.8

## [N-]=[N+]=CCc1ccc(N)cc1

[N-]=[N+]=CCc1ccc([NH-])cc1: N; 363.1